Electron affinities of radicals, calculated (isolated molecules, 298.15 K, from a machine-learned potential, ±2 kJ/mol)

radical	anion	electron affinity (kJ/mol)
C=CCCSS[CH]C(=O)O	C=CCCSS[CH-]C(=O)O	239.5
[O]Cc1cc(-c2cccs2)no1	[O-]Cc1cc(-c2cccs2)no1	248.9
C=CCCSSCC([O])=O	C=CCCSSCC(=O)[O-]	374.4